Vibrations, calculated (isolated molecules, harmonic)

**CCCn1ncnc1CC(=O)C/N=C\n1ccc2cnccc21, C16H18N6O**

Vibrational wavenumbers, cm⁻¹: 11, 24, 32, 37, 66, 72, 84, 106, 116, 129, 148, 208, 216, 234, 246, 250, 271, 292, 321, 371, 388, 414, 417, 441, 489, 496, 518, 588, 599, 611, 624, 671, 687, 710, 738, 750, 756, 776, 790, 794, 817, 826, 877, 884, 886, 899, 903, 918, 930, 940, 950, 978, 989, 1005, 1015, 1051, 1064, 1065, 1077, 1097, 1125, 1142, 1186, 1207, 1213, 1215, 1224, 1249, 1258, 1282, 1307, 1310, 1316, 1318, 1337, 1348, 1357, 1364, 1369, 1400, 1418, 1423, 1443, 1446, 1470, 1472, 1485, 1500, 1502, 1506, 1510, 1521, 1535, 1552, 1559, 1614, 1648, 1720, 1783, 3035, 3039, 3042, 3068, 3072, 3079, 3087, 3113, 3127, 3129, 3143, 3152, 3164, 3181, 3212, 3253, 3268, 3280
Zero-point energy: 208.3 kcal/mol
Entropy at 298.15 K (vibrations below 60 cm^-1 counted as 60): 616.7 J/(mol K)
Rotational constants (GHz): 0.345, 0.233, 0.181

**C=CCC#CCC(F)F, C7H8F2**

Vibrational wavenumbers, cm⁻¹: 22, 45, 72, 132, 153, 236, 307, 353, 386, 410, 502, 560, 566, 625, 800, 885, 927, 947, 964, 1019, 1071, 1074, 1111, 1157, 1172, 1240, 1255, 1325, 1326, 1366, 1403, 1437, 1449, 1472, 1475, 1695, 2326, 3034, 3063, 3064, 3103, 3120, 3149, 3165, 3245
Zero-point energy: 83.2 kcal/mol
Entropy at 298.15 K (vibrations below 60 cm^-1 counted as 60): 412.3 J/(mol K)
Rotational constants (GHz): 3.499, 0.711, 0.608

**N#CC[C@@H](O)C(=O)COc1ccccc1, C11H11NO3**

Vibrational wavenumbers, cm⁻¹: 32, 36, 43, 69, 89, 134, 162, 224, 262, 294, 341, 360, 379, 389, 419, 443, 502, 517, 543, 575, 620, 641, 692, 705, 766, 777, 808, 836, 893, 906, 920, 982, 1002, 1014, 1032, 1038, 1046, 1100, 1109, 1141, 1173, 1197, 1200, 1225, 1258, 1287, 1296, 1331, 1335, 1362, 1373, 1382, 1448, 1473, 1485, 1494, 1534, 1640, 1652, 1779, 2298, 3032, 3057, 3080, 3112, 3134, 3188, 3195, 3206, 3211, 3217, 3710
Zero-point energy: 127.5 kcal/mol
Entropy at 298.15 K (vibrations below 60 cm^-1 counted as 60): 493.2 J/(mol K)
Rotational constants (GHz): 1.258, 0.348, 0.328

**N[C@@](Cl)(O[C@@](F)([C@@H]1CCSC1)S(N)(=O)=O)c1cnccn1, C10H14ClFN4O3S2**

Vibrational wavenumbers, cm⁻¹: 22, 36, 50, 59, 88, 99, 117, 118, 143, 168, 184, 210, 224, 243, 248, 264, 282, 289, 318, 342, 386, 409, 415, 423, 439, 476, 497, 498, 518, 532, 554, 586, 621, 641, 659, 687, 705, 746, 759, 774, 788, 841, 857, 876, 897, 904, 918, 932, 964, 966, 996, 1005, 1037, 1045, 1054, 1076, 1086, 1117, 1125, 1140, 1173, 1193, 1197, 1204, 1210, 1218, 1249, 1266, 1272, 1307, 1326, 1327, 1356, 1381, 1398, 1421, 1441, 1494, 1499, 1508, 1514, 1585, 1588, 1619, 1628, 3030, 3065, 3077, 3085, 3126, 3146, 3153, 3187, 3197, 3204, 3470, 3501, 3601, 3620
Zero-point energy: 163.4 kcal/mol
Entropy at 298.15 K (vibrations below 60 cm^-1 counted as 60): 609.6 J/(mol K)
Rotational constants (GHz): 0.368, 0.183, 0.163

**N[C@@](Cl)(O[C@@](F)([C@H]1CCSC1)S(N)(=O)=O)c1cnccn1, C10H14ClFN4O3S2**

Vibrational wavenumbers, cm⁻¹: 23, 33, 52, 66, 79, 101, 107, 124, 141, 164, 181, 216, 228, 236, 252, 260, 281, 293, 316, 336, 384, 406, 414, 425, 450, 478, 497, 504, 519, 530, 562, 592, 604, 624, 660, 703, 715, 752, 760, 775, 807, 840, 858, 871, 893, 905, 916, 920, 964, 972, 995, 1008, 1037, 1040, 1050, 1076, 1085, 1095, 1120, 1131, 1173, 1193, 1199, 1204, 1210, 1241, 1250, 1260, 1268, 1307, 1320, 1329, 1353, 1379, 1392, 1423, 1442, 1492, 1499, 1509, 1511, 1585, 1587, 1620, 1629, 3053, 3067, 3080, 3090, 3112, 3131, 3147, 3187, 3203, 3206, 3479, 3505, 3607, 3624
Zero-point energy: 163.4 kcal/mol
Entropy at 298.15 K (vibrations below 60 cm^-1 counted as 60): 609.9 J/(mol K)
Rotational constants (GHz): 0.348, 0.198, 0.168